Relaxed molecules: calculated positions (Å); atoms in no particular order

H1: at (2.30, 0.29, 0.20)
N2: at (-1.19, -0.70, -2.39)
C3: at (-0.14, -0.95, 1.23)
H4: at (-1.23, -0.92, 1.29)
C5: at (0.44, 0.47, 1.27)
C6: at (1.27, 0.57, -0.01)
O7: at (-1.61, 1.25, 2.03)
O8: at (-0.47, 2.57, 0.76)
O9: at (-0.60, -1.65, -2.81)
H10: at (1.02, 0.66, 2.17)
O11: at (-0.53, 0.12, -1.44)
H12: at (1.24, 1.56, -0.44)
H13: at (0.24, -1.57, 2.03)
N14: at (-0.65, 1.52, 1.33)
O15: at (0.29, -1.53, -0.01)
H16: at (1.26, -0.91, -1.66)
C17: at (0.64, -0.50, -0.87)
O18: at (-2.28, -0.29, -2.66)

SMILES: O=[N+]([O-])O[C@H]1C[C@@H]([N+](=O)[O-])CO1

C1: at (-0.62, 1.17, 2.34)
C2: at (0.25, -0.45, 0.76)
C3: at (-0.26, -2.08, -1.20)
H4: at (-1.90, -2.14, 0.26)
S5: at (1.38, -0.85, -3.50)
C6: at (-0.23, -0.39, -3.01)
C7: at (1.10, 0.53, 0.23)
C8: at (-0.85, -0.98, -1.98)
H9: at (-1.27, 1.45, 3.15)
C10: at (1.10, 1.82, 0.74)
H11: at (1.74, 2.59, 0.34)
N12: at (0.22, 3.48, 2.33)
C13: at (-0.97, -2.62, 0.01)
H14: at (-1.83, -0.60, -1.69)
H15: at (1.75, 0.28, -0.60)
C16: at (-0.60, -0.11, 1.81)
C17: at (0.23, 2.12, 1.79)
O18: at (0.97, 4.30, 1.82)
H19: at (1.44, -0.07, -4.58)
H20: at (0.31, -2.79, -1.79)
H21: at (-0.94, -3.69, 0.19)
H22: at (-0.70, 0.42, -3.55)
C23: at (0.28, -1.83, 0.20)
H24: at (-1.26, -0.87, 2.23)
H25: at (1.18, -2.39, 0.44)
O26: at (-0.54, 3.72, 3.25)

SMILES: O=[N+]([O-])c1ccc([C@H]2C[C@H]2/C=C\S)cc1

C1: at (-0.22, -1.95, 1.82)
H2: at (-1.20, 0.95, -4.23)
H3: at (2.75, -0.59, 1.47)
O4: at (-0.26, -0.74, -0.19)
C5: at (1.86, -0.81, 2.05)
H6: at (2.08, -0.66, 3.11)
C7: at (-0.29, -0.57, 1.21)
C8: at (-1.02, 2.47, -2.72)
C9: at (-0.49, 1.67, -0.50)
H10: at (-0.25, 1.89, 0.53)
H11: at (-1.22, 3.29, -3.40)
H12: at (1.58, -2.55, 0.79)
H13: at (-0.75, -0.92, -2.66)
H14: at (-0.75, 3.73, -1.01)
H15: at (-0.57, -1.90, 2.85)
C16: at (-0.75, 0.11, -2.32)
H17: at (-0.81, -2.67, 1.27)
C18: at (-0.76, 2.72, -1.38)
H19: at (-1.18, 0.02, 1.48)
O20: at (0.83, 0.12, 1.69)
C21: at (-0.50, 0.37, -0.97)
H22: at (1.62, -2.93, 2.51)
C23: at (-1.01, 1.16, -3.19)
C24: at (1.29, -2.20, 1.78)

SMILES: c1ccc(O[C@H]2CCCO2)cc1

N1: at (0.28, -0.30, 3.25)
C2: at (-1.38, -0.85, 1.52)
H3: at (-1.05, 0.87, 4.40)
C4: at (-1.17, 0.35, -0.66)
H5: at (-0.39, -0.57, 5.20)
H6: at (-1.71, -1.77, 2.01)
H7: at (-0.77, -1.75, -0.34)
C8: at (-1.45, -0.98, 0.01)
C9: at (1.06, 0.56, -4.29)
H10: at (1.93, -0.49, 4.52)
C11: at (0.68, -0.49, -2.16)
H12: at (2.24, -1.06, -3.52)
H13: at (-0.24, 2.18, -4.80)
H14: at (-2.46, -1.27, -0.29)
H15: at (-1.50, 2.05, -2.65)
C16: at (1.80, 0.64, -5.52)
C17: at (1.61, 0.11, 3.68)
C18: at (0.01, 1.44, -4.05)
C19: at (-0.37, 0.39, -1.92)
H20: at (2.29, -0.02, 2.85)
H21: at (0.97, -1.20, -1.40)
C22: at (-0.76, -0.18, 4.25)
H23: at (-2.04, -0.05, 1.85)
O24: at (-1.66, 1.37, -0.21)
N25: at (2.39, 0.71, -6.51)
H26: at (-1.64, -0.75, 3.97)
C27: at (-0.70, 1.36, -2.87)
O28: at (0.94, -0.51, 1.10)
C29: at (1.41, -0.40, -3.34)
C30: at (0.05, -0.53, 1.94)
H31: at (1.61, 1.16, 3.98)

SMILES: CN(C)C(=O)CCC(=O)c1ccc(C#N)cc1